**Calculated bond dissociation enthalpies (isolated molecules, 298.15 K, machine-learned potential, ±0.5 kcal/mol)**

CC(=O)NC1CCCC(S)C1

bond,radicals formed,bond dissociation enthalpy (kcal/mol)
N-H,CC(=O)[N]C1CCCC(S)C1 + [H] (hydrogen atom),107.3
C-H,CC(=O)NC1CC[CH]C(S)C1 + [H] (hydrogen atom),99.8
C-H,CC(=O)NC1[CH]CCC(S)C1 + [H] (hydrogen atom),99.7
C-H,CC(=O)NC1[CH]C(S)CCC1 + [H] (hydrogen atom),99.2
C-H,CC(=O)NC1C[CH]CC(S)C1 + [H] (hydrogen atom),99.0
C-H,[CH2]C(=O)NC1CCCC(S)C1 + [H] (hydrogen atom),98.7
C-N,C[C]=O (acetyl radical) + [NH]C1CCCC(S)C1,96.7
C-N,CC([NH])=O + SC1C[CH]CCC1,96.1
C-H,CC(=O)N[C]1CCCC(S)C1 + [H] (hydrogen atom),95.8
C-H,CC(=O)NC1CCC[C](S)C1 + [H] (hydrogen atom),92.6
C-C,[CH3] (methyl radical) + O=[C]NC1CCCC(S)C1,88.3
S-H,CC(=O)NC1CCCC([S])C1 + [H] (hydrogen atom),87.7
C-S,CC(=O)NC1C[CH]CCC1 + [SH] (sulfanyl radical),74.7

CN(C)COC(=O)C(N)Cl

bond,radicals formed,bond dissociation enthalpy (kcal/mol)
N-H,CN(C)COC(=O)C([NH])Cl + [H] (hydrogen atom),106.1
C-O,CN(C)C[O] + NC(Cl)[C]=O,101.6
C-H,CN(C)[CH]OC(=O)C(N)Cl + [H] (hydrogen atom),97.8
C-H,[CH2]N(C)COC(=O)C(N)Cl + [H] (hydrogen atom),94.9
C-O,[CH2]N(C)C + NC(Cl)C([O])=O,89.2
C-C,CN(C)CO[C]=O + N[CH]Cl,85.2
C-H,CN(C)COC(=O)[C](N)Cl + [H] (hydrogen atom),84.8
C-N,C[N]C + [CH2]OC(=O)C(N)Cl,84.6
C-N,CN(C)COC(=O)[CH]Cl + [NH2] (amino radical),83.8
C-N,[CH3] (methyl radical) + C[N]COC(=O)C(N)Cl,82.7
C-Cl,CN(C)COC(=O)[CH]N + [Cl] (chlorine atom),67.6

C=CCC(C=C)OC(=O)CSC

bond,radicals formed,bond dissociation enthalpy (kcal/mol)
C-H,[CH]=CCC(C=C)OC(=O)CSC + [H] (hydrogen atom),111.6
C-H,[CH]=CC(CC=C)OC(=O)CSC + [H] (hydrogen atom),111.2
C-H,C=[C]C(CC=C)OC(=O)CSC + [H] (hydrogen atom),110.0
C-H,C=[C]CC(C=C)OC(=O)CSC + [H] (hydrogen atom),108.5
C-C,[CH]=C (vinyl radical) + [CH2]C(C=C)OC(=O)CSC,101.7
C-O,C=CCC([O])C=C + CSC[C]=O,100.4
C-C,C=CC[CH]OC(=O)CSC + [CH]=C (vinyl radical),100.2
C-H,[CH2]SCC(=O)OC(C=C)CC=C + [H] (hydrogen atom),94.8
C-H,C=C[CH]C(C=C)OC(=O)CSC + [H] (hydrogen atom),89.1
C-H,C=CCC(C=C)OC(=O)[CH]SC + [H] (hydrogen atom),86.3
C-H,C=CC[C](C=C)OC(=O)CSC + [H] (hydrogen atom),85.4
C-C,C=CCC(C=C)O[C]=O + [CH2]SC,84.9
C-S,C=CCC(C=C)OC(=O)C[S] + [CH3] (methyl radical),75.4
C-O,C=C[CH]CC=C + CSCC([O])=O,73.7
C-S,[CH2]C(=O)OC(C=C)CC=C + C[S],68.9
C-C,[CH2]C=C (allyl radical) + C=C[CH]OC(=O)CSC,60.4

CC(=O)OC=NC(=O)CF

bond,radicals formed,bond dissociation enthalpy (kcal/mol)
C-H,CC(=O)O[C]=NC(=O)CF + [H] (hydrogen atom),104.7
C-F,[CH2]C(=O)N=COC(C)=O + [F] (fluorine atom),103.5
C-H,[CH2]C(=O)OC=NC(=O)CF + [H] (hydrogen atom),98.9
C-C,[CH3] (methyl radical) + O=[C]OC=NC(=O)CF,96.0
C-O,CC([O])=O + [CH]=NC(=O)CF,94.7
C-H,CC(=O)OC=NC(=O)[CH]F + [H] (hydrogen atom),91.5
C-O,C[C]=O (acetyl radical) + [O]C=NC(=O)CF,85.2
C-N,CC(=O)OC=[N] + O=[C]CF,82.8
C-C,CC(=O)OC=N[C]=O + [CH2]F,75.1

COC(=O)c1cc2cccc(S(C)(=O)=O)c2[nH]1

bond,radicals formed,bond dissociation enthalpy (kcal/mol)
C-H,COC(=O)c1[c]c2cccc(S(C)(=O)=O)c2[nH]1 + [H] (hydrogen atom),120.9
C-C,CO[C]=O + CS(=O)(=O)c1cccc2c[c][nH]c12,115.3
C-H,COC(=O)c1cc2cc[c]c(S(C)(=O)=O)c2[nH]1 + [H] (hydrogen atom),114.7
C-H,COC(=O)c1cc2c[c]cc(S(C)(=O)=O)c2[nH]1 + [H] (hydrogen atom),113.7
C-H,COC(=O)c1cc2[c]ccc(S(C)(=O)=O)c2[nH]1 + [H] (hydrogen atom),113.4
C-H,[CH2]S(=O)(=O)c1cccc2cc(C(=O)OC)[nH]c12 + [H] (hydrogen atom),104.1
C-O,C[O] (methoxy radical) + CS(=O)(=O)c1cccc2cc([C]=O)[nH]c12,101.4
N-H,COC(=O)C1=Cc2cccc(S(C)(=O)=O)c2[N]1 + [H] (hydrogen atom),101.4
C-H,[CH2]OC(=O)c1cc2cccc(S(C)(=O)=O)c2[nH]1 + [H] (hydrogen atom),99.4
C-O,[CH3] (methyl radical) + CS(=O)(=O)c1cccc2cc(C([O])=O)[nH]c12,90.0
C-S,COC(=O)c1cc2ccc[c]c2[nH]1 + C[S](=O)=O,86.7
C-S,COC(=O)c1cc2cccc([S](=O)=O)c2[nH]1 + [CH3] (methyl radical),72.3

COC(CCF)=NCS(C)(=O)=O

bond,radicals formed,bond dissociation enthalpy (kcal/mol)
C-F,[CH2]CC(=NCS(C)(=O)=O)OC + [F] (fluorine atom),113.0
C-H,[CH2]S(=O)(=O)CN=C(CCF)OC + [H] (hydrogen atom),105.3
C-H,COC(C[CH]F)=NCS(C)(=O)=O + [H] (hydrogen atom),100.7
C-O,C[O] (methoxy radical) + CS(=O)(=O)CN=[C]CCF,100.0
C-H,[CH2]OC(CCF)=NCS(C)(=O)=O + [H] (hydrogen atom),99.5
C-C,CO[C]=NCS(C)(=O)=O + [CH2]CF,97.9
C-H,COC([CH]CF)=NCS(C)(=O)=O + [H] (hydrogen atom),94.8
C-H,COC(CCF)=N[CH]S(C)(=O)=O + [H] (hydrogen atom),92.8
C-C,[CH2]C(=NCS(C)(=O)=O)OC + [CH2]F,86.1
C-N,COC(=[N])CCF + [CH2]S(C)(=O)=O,85.4
C-O,[CH3] (methyl radical) + CS(=O)(=O)CN=C([O])CCF,76.7
C-S,COC(CCF)=NC[S](=O)=O + [CH3] (methyl radical),72.0
C-S,[CH2]N=C(CCF)OC + C[S](=O)=O,63.4